Bonds broken and formed, calculated (isolated molecules, 298.15 K, bond dissociation enthalpies in kcal/mol, machine-learned potential, ±0.6 kcal/mol)

COC(=O)OCOC(F)(F)F + OO -> OOCOC(F)(F)F + COC(=O)O; broken O-C in COC(=O)OCOC(F)(F)F 99.2, O-O in OO 50.1; formed O-O in OOCOC(F)(F)F 44.1, C-O in COC(=O)O 111.9; ΔH 149.3 - 156.0 = -6.7 kcal/mol

CC(=O)Oc1ccncc1C(C)(C)C + Cl -> CC(C)(C)Cl + CC(=O)Oc1ccncc1; broken C-C in CC(=O)Oc1ccncc1C(C)(C)C 98.5, Cl-H in Cl 103.0; formed C-Cl in CC(C)(C)Cl 85.4, C-H in CC(=O)Oc1ccncc1 113.8; ΔH 201.5 - 199.2 = 2.3 kcal/mol

CC(=O)CC=CCC(=O)O + Br -> CC(=O)CC=CCBr + O=CO; broken C-C in CC(=O)CC=CCC(=O)O 78.1, Br-H in Br 87.2; formed C-Br in CC(=O)CC=CCBr 56.7, C-H in O=CO 98.4; ΔH 165.3 - 155.1 = 10.2 kcal/mol